# Bond lengths and angles (calculated, gas phase, atoms numbered as in the SMILES, hydrogens last)

## C#C[C@@]1(CO)CCc2noc(C=O)c2[C@H]1NC(C)=O

{"bond": "C1#C2", "length_angstrom": 1.206}
{"bond": "C2-C3", "length_angstrom": 1.465}
{"bond": "C3-C4", "length_angstrom": 1.543}
{"bond": "C4-O5", "length_angstrom": 1.404}
{"bond": "C3-C6", "length_angstrom": 1.539}
{"bond": "C6-C7", "length_angstrom": 1.528}
{"bond": "C7-C8", "length_angstrom": 1.492}
{"bond": "C8:N9", "length_angstrom": 1.310}
{"bond": "N9:O10", "length_angstrom": 1.382}
{"bond": "O10:C11", "length_angstrom": 1.353}
{"bond": "C11-C12", "length_angstrom": 1.468}
{"bond": "C12=O13", "length_angstrom": 1.210}
{"bond": "C11:C14", "length_angstrom": 1.365}
{"bond": "C14-C15", "length_angstrom": 1.497}
{"bond": "C15-N16", "length_angstrom": 1.443}
{"bond": "N16-C17", "length_angstrom": 1.356}
{"bond": "C17-C18", "length_angstrom": 1.503}
{"bond": "C17=O19", "length_angstrom": 1.226}
{"bond": "C15-C3", "length_angstrom": 1.551}
{"bond": "C14:C8", "length_angstrom": 1.422}

{"angle": "C1-C2-C3", "value_degrees": 179.4}
{"angle": "C2-C3-C4", "value_degrees": 108.4}
{"angle": "C2-C3-C6", "value_degrees": 110.7}
{"angle": "C2-C3-C15", "value_degrees": 109.9}
{"angle": "C4-C3-C6", "value_degrees": 109.9}
{"angle": "C4-C3-C15", "value_degrees": 109.1}
{"angle": "C6-C3-C15", "value_degrees": 108.8}
{"angle": "C3-C4-O5", "value_degrees": 112.2}
{"angle": "C3-C6-C7", "value_degrees": 112.6}
{"angle": "C6-C7-C8", "value_degrees": 109.5}
{"angle": "C7-C8-N9", "value_degrees": 123.9}
{"angle": "C7-C8-C14", "value_degrees": 124.1}
{"angle": "N9-C8-C14", "value_degrees": 112.0}
{"angle": "C8-N9-O10", "value_degrees": 105.9}

## C[Si](C)(C)[C@@H]1[C@@H]2CC[C@@H]2CC[C@@H]1NN

{"bond": "C1-Si2", "length_angstrom": 1.873}
{"bond": "Si2-C3", "length_angstrom": 1.870}
{"bond": "Si2-C4", "length_angstrom": 1.873}
{"bond": "Si2-C5", "length_angstrom": 1.893}
{"bond": "C5-C6", "length_angstrom": 1.529}
{"bond": "C6-C7", "length_angstrom": 1.551}
{"bond": "C7-C8", "length_angstrom": 1.546}
{"bond": "C8-C9", "length_angstrom": 1.544}
{"bond": "C9-C10", "length_angstrom": 1.525}
{"bond": "C10-C11", "length_angstrom": 1.523}
{"bond": "C11-C12", "length_angstrom": 1.529}
{"bond": "C12-N13", "length_angstrom": 1.464}
{"bond": "N13-N14", "length_angstrom": 1.426}
{"bond": "C12-C5", "length_angstrom": 1.537}
{"bond": "C9-C6", "length_angstrom": 1.553}

{"angle": "C1-Si2-C3", "value_degrees": 107.8}
{"angle": "C1-Si2-C4", "value_degrees": 109.1}
{"angle": "C1-Si2-C5", "value_degrees": 114.6}
{"angle": "C3-Si2-C4", "value_degrees": 109.6}
{"angle": "C3-Si2-C5", "value_degrees": 107.3}
{"angle": "C4-Si2-C5", "value_degrees": 108.4}
{"angle": "Si2-C5-C6", "value_degrees": 114.1}
{"angle": "Si2-C5-C12", "value_degrees": 115.9}
{"angle": "C6-C5-C12", "value_degrees": 113.9}
{"angle": "C5-C6-C7", "value_degrees": 123.8}
{"angle": "C5-C6-C9", "value_degrees": 118.7}
{"angle": "C7-C6-C9", "value_degrees": 87.9}
{"angle": "C6-C7-C8", "value_degrees": 87.7}
{"angle": "C7-C8-C9", "value_degrees": 88.4}

## C[Si](C)(C)[C@@H]1[C@@H]2CC[C@H]2CC[C@H]1NN

{"bond": "C1-Si2", "length_angstrom": 1.871}
{"bond": "Si2-C3", "length_angstrom": 1.876}
{"bond": "Si2-C4", "length_angstrom": 1.873}
{"bond": "Si2-C5", "length_angstrom": 1.886}
{"bond": "C5-C6", "length_angstrom": 1.521}
{"bond": "C6-C7", "length_angstrom": 1.546}
{"bond": "C7-C8", "length_angstrom": 1.558}
{"bond": "C8-C9", "length_angstrom": 1.543}
{"bond": "C9-C10", "length_angstrom": 1.508}
{"bond": "C10-C11", "length_angstrom": 1.539}
{"bond": "C11-C12", "length_angstrom": 1.539}
{"bond": "C12-N13", "length_angstrom": 1.470}
{"bond": "N13-N14", "length_angstrom": 1.429}
{"bond": "C12-C5", "length_angstrom": 1.550}
{"bond": "C9-C6", "length_angstrom": 1.527}

{"angle": "C1-Si2-C3", "value_degrees": 108.4}
{"angle": "C1-Si2-C4", "value_degrees": 108.5}
{"angle": "C1-Si2-C5", "value_degrees": 107.5}
{"angle": "C3-Si2-C4", "value_degrees": 107.7}
{"angle": "C3-Si2-C5", "value_degrees": 116.0}
{"angle": "C4-Si2-C5", "value_degrees": 108.5}
{"angle": "Si2-C5-C6", "value_degrees": 117.9}
{"angle": "Si2-C5-C12", "value_degrees": 115.9}
{"angle": "C6-C5-C12", "value_degrees": 105.6}
{"angle": "C5-C6-C7", "value_degrees": 131.9}
{"angle": "C5-C6-C9", "value_degrees": 114.5}
{"angle": "C7-C6-C9", "value_degrees": 87.4}
{"angle": "C6-C7-C8", "value_degrees": 86.2}
{"angle": "C7-C8-C9", "value_degrees": 86.4}

## CC(C)(C)Oc1cc[nH]n1

{"bond": "C1-C2", "length_angstrom": 1.519}
{"bond": "C2-C3", "length_angstrom": 1.521}
{"bond": "C2-C4", "length_angstrom": 1.521}
{"bond": "C2-O5", "length_angstrom": 1.451}
{"bond": "O5-C6", "length_angstrom": 1.342}
{"bond": "C6:C7", "length_angstrom": 1.414}
{"bond": "C7:C8", "length_angstrom": 1.373}
{"bond": "C8:N9", "length_angstrom": 1.348}
{"bond": "N9:N10", "length_angstrom": 1.356}
{"bond": "N10:C6", "length_angstrom": 1.325}

{"angle": "C1-C2-C3", "value_degrees": 110.3}
{"angle": "C1-C2-C4", "value_degrees": 110.3}
{"angle": "C1-C2-O5", "value_degrees": 102.4}
{"angle": "C3-C2-C4", "value_degrees": 112.1}
{"angle": "C3-C2-O5", "value_degrees": 110.7}
{"angle": "C4-C2-O5", "value_degrees": 110.6}
{"angle": "C2-O5-C6", "value_degrees": 121.6}
{"angle": "O5-C6-C7", "value_degrees": 122.1}
{"angle": "O5-C6-N10", "value_degrees": 125.6}
{"angle": "C7-C6-N10", "value_degrees": 112.4}
{"angle": "C6-C7-C8", "value_degrees": 104.1}
{"angle": "C7-C8-N9", "value_degrees": 106.8}
{"angle": "C8-N9-N10", "value_degrees": 113.0}
{"angle": "N9-N10-C6", "value_degrees": 103.7}